Reaction thermochemistry, computed (gas phase, 298.15 K, from a machine-learned potential, ±0.6 kcal/mol)

reaction: heat of reaction (kcal/mol)
C#CC(C)(C)CBr + methane, C = acetylene, C#C + CC(C)(C)CBr: 5.3
C=CCC=CC(=O)CC(=O)O + methanol, CO = C=CCC=CC(=O)CC(=O)OC + water, O: -4.9